**Geometry and vibrations, computed (gas phase, Å, at the energy minimum)**

**Cc1cnc(NN)c(S(N)(=O)=O)c1[P@@](C)C/C=N/O, C9H16N5O3PS**

35
Cc1cnc(NN)c(S(N)(=O)=O)c1[P@@](C)C/C=N/O C9H16N5O3PS
C 1.108 -0.434 -2.520
C 1.249 0.355 -1.247
C 2.390 1.141 -1.112
N 2.691 1.906 -0.073
C 1.865 1.903 0.980
N 2.196 2.756 1.989
N 3.438 3.412 2.007
C 0.706 1.079 0.986
S -0.260 0.886 2.460
N -1.617 1.754 2.176
O 0.379 1.550 3.557
O -0.550 -0.510 2.579
C 0.356 0.341 -0.161
P -1.325 -0.457 -0.185
C -1.876 -0.390 -1.935
C -0.885 -2.246 -0.006
C -2.130 -3.060 -0.038
N -2.391 -3.761 -1.070
O -3.623 -4.417 -0.919
H 0.752 -1.445 -2.341
H 2.083 -0.511 -3.000
H 0.431 0.038 -3.230
H 3.115 1.151 -1.919
H 1.778 2.611 2.891
H 3.416 4.124 1.288
H 4.150 2.754 1.706
H -2.328 1.200 1.716
H -1.919 2.215 3.023
H -1.725 0.616 -2.326
H -2.948 -0.581 -1.917
H -1.411 -1.117 -2.594
H -0.393 -2.341 0.961
H -0.211 -2.573 -0.797
H -2.825 -3.026 0.798
H -3.688 -4.926 -1.729

Vibrational wavenumbers, cm⁻¹: 21, 29, 60, 77, 93, 109, 117, 134, 166, 171, 175, 184, 206, 212, 231, 236, 252, 275, 285, 290, 314, 328, 334, 342, 379, 399, 400, 415, 440, 493, 504, 555, 573, 575, 589, 634, 655, 673, 697, 748, 761, 788, 811, 835, 892, 901, 916, 945, 952, 961, 984, 1009, 1032, 1065, 1074, 1110, 1127, 1181, 1202, 1208, 1222, 1240, 1283, 1286, 1328, 1340, 1358, 1365, 1385, 1425, 1431, 1458, 1464, 1471, 1479, 1503, 1514, 1534, 1557, 1573, 1624, 1695, 1708, 3045, 3052, 3068, 3118, 3123, 3124, 3134, 3140, 3148, 3158, 3466, 3498, 3540, 3629, 3631, 3844
Zero-point energy: 712 kJ/mol
Entropy at 298.15 K (vibrations below 60 cm^-1 counted as 60): 621.2 J/(mol K)
Rotational constants (GHz): 0.552, 0.204, 0.163

**Cc1cnc(NP(C)C)c(C)c1, C9H15N2P**

27
Cc1cnc(NP(C)C)c(C)c1 C9H15N2P
C 1.162 -2.818 -2.441
C 0.875 -1.684 -1.501
C -0.392 -1.451 -1.002
N -0.707 -0.460 -0.155
C 0.262 0.361 0.234
N -0.067 1.384 1.109
P -1.565 1.845 1.811
C -2.193 0.289 2.542
C -2.684 1.973 0.369
C 1.600 0.232 -0.209
C 2.662 1.188 0.247
C 1.878 -0.804 -1.078
H 1.640 -2.464 -3.354
H 1.827 -3.552 -1.985
H 0.242 -3.329 -2.720
H -1.216 -2.091 -1.296
H 0.702 1.971 1.377
H -3.180 0.498 2.958
H -2.263 -0.508 1.806
H -1.540 -0.016 3.358
H -2.699 1.058 -0.218
H -3.686 2.187 0.744
H -2.373 2.810 -0.255
H 2.424 2.214 -0.042
H 3.622 0.931 -0.195
H 2.779 1.169 1.333
H 2.892 -0.931 -1.438

Vibrational wavenumbers, cm⁻¹: 38, 67, 79, 126, 142, 183, 194, 195, 207, 213, 270, 280, 284, 336, 360, 436, 450, 458, 530, 569, 570, 686, 720, 723, 773, 778, 832, 873, 890, 907, 932, 947, 973, 989, 1002, 1032, 1063, 1068, 1165, 1231, 1263, 1305, 1316, 1327, 1344, 1416, 1418, 1420, 1454, 1456, 1466, 1477, 1490, 1494, 1494, 1496, 1509, 1525, 1626, 1664, 3022, 3035, 3036, 3038, 3080, 3102, 3119, 3120, 3123, 3126, 3147, 3149, 3154, 3156, 3649
Zero-point energy: 596 kJ/mol
Entropy at 298.15 K (vibrations below 60 cm^-1 counted as 60): 486.0 J/(mol K)
Rotational constants (GHz): 1.447, 0.502, 0.414

**Cc1cnc(OC(=O)[C@@]23NCOC[C@@H]2CC[C@@H]3/C=N/O)cn1, C14H18N4O4**

40
Cc1cnc(OC(=O)[C@@]23NCOC[C@@H]2CC[C@@H]3/C=N/O)cn1 C14H18N4O4
C 4.148 4.605 -0.009
C 3.112 3.539 0.162
C 2.037 3.686 1.029
N 1.103 2.739 1.188
C 1.272 1.658 0.469
O 0.367 0.631 0.670
C -0.448 0.330 -0.383
O -0.495 0.982 -1.387
C -1.191 -0.975 -0.130
N -1.435 -1.279 1.271
C -2.464 -0.417 1.834
O -3.692 -0.655 1.206
C -3.616 -0.276 -0.159
C -2.525 -1.046 -0.883
C -2.796 -2.553 -1.018
C -1.426 -3.251 -0.903
C -0.391 -2.120 -0.798
C 0.851 -2.491 -0.066
N 1.983 -2.179 -0.560
O 3.022 -2.587 0.288
C 2.339 1.475 -0.410
N 3.258 2.416 -0.561
H 5.136 4.203 0.207
H 3.958 5.448 0.651
H 4.154 4.958 -1.038
H 1.917 4.586 1.617
H -0.582 -1.174 1.806
H -2.211 0.652 1.732
H -2.582 -0.659 2.887
H -3.425 0.802 -0.227
H -4.592 -0.483 -0.593
H -2.371 -0.593 -1.863
H -3.455 -2.879 -0.216
H -3.288 -2.769 -1.965
H -1.203 -3.895 -1.752
H -1.388 -3.862 -0.003
H -0.109 -1.771 -1.794
H 0.789 -3.013 0.887
H 3.807 -2.340 -0.207
H 2.434 0.559 -0.978

Vibrational wavenumbers, cm⁻¹: 21, 31, 40, 53, 63, 67, 91, 98, 132, 146, 171, 172, 202, 215, 249, 295, 318, 323, 346, 361, 402, 412, 432, 439, 450, 478, 511, 531, 545, 562, 589, 650, 654, 684, 709, 752, 764, 767, 804, 843, 863, 883, 898, 924, 941, 955, 957, 971, 993, 999, 1008, 1013, 1031, 1054, 1064, 1067, 1071, 1105, 1114, 1152, 1171, 1186, 1192, 1200, 1242, 1243, 1257, 1273, 1275, 1278, 1286, 1296, 1309, 1327, 1328, 1341, 1359, 1365, 1366, 1377, 1400, 1420, 1425, 1451, 1486, 1487, 1492, 1497, 1505, 1512, 1515, 1530, 1594, 1630, 1694, 1806, 2925, 2994, 3052, 3062, 3066, 3073, 3077, 3108, 3110, 3117, 3125, 3126, 3128, 3141, 3185, 3187, 3534, 3840
Zero-point energy: 852 kJ/mol
Entropy at 298.15 K (vibrations below 60 cm^-1 counted as 60): 614.0 J/(mol K)
Rotational constants (GHz): 0.488, 0.189, 0.154

**Cc1cnc(OC(=O)[C@@]23NCOC[C@@H]2CC[C@@H]3/C=N\O)cn1, C14H18N4O4**

40
Cc1cnc(OC(=O)[C@@]23NCOC[C@@H]2CC[C@@H]3/C=N\O)cn1 C14H18N4O4
C -4.988 -0.169 -3.726
C -3.858 -0.097 -2.747
C -3.954 0.610 -1.556
N -2.949 0.675 -0.674
C -1.858 0.028 -1.003
O -0.870 0.044 -0.037
C 0.416 0.276 -0.410
O 0.756 0.534 -1.531
C 1.364 0.152 0.778
N 2.688 0.658 0.456
C 2.718 2.113 0.387
O 2.417 2.667 1.639
C 1.080 2.355 1.989
C 0.870 0.852 2.058
C 1.654 0.165 3.187
C 2.086 -1.210 2.642
C 1.466 -1.322 1.240
C 2.267 -2.181 0.315
N 1.834 -2.906 -0.642
O 0.437 -2.803 -0.774
C -1.726 -0.692 -2.192
N -2.729 -0.752 -3.058
H -4.673 0.226 -4.690
H -5.848 0.398 -3.377
H -5.286 -1.205 -3.877
H -4.861 1.139 -1.295
H 2.982 0.285 -0.440
H 3.726 2.425 0.127
H 2.010 2.507 -0.357
H 0.894 2.815 2.957
H 0.396 2.802 1.256
H -0.196 0.651 2.161
H 2.527 0.762 3.442
H 1.035 0.076 4.079
H 1.761 -2.036 3.271
H 3.171 -1.258 2.564
H 0.451 -1.713 1.301
H 3.343 -2.223 0.436
H 0.256 -3.443 -1.467
H -0.810 -1.208 -2.432

Vibrational wavenumbers, cm⁻¹: 18, 34, 48, 62, 77, 88, 94, 107, 122, 140, 165, 172, 204, 211, 268, 311, 324, 356, 363, 385, 418, 430, 431, 442, 453, 479, 536, 537, 567, 574, 629, 648, 667, 690, 717, 760, 764, 780, 805, 841, 864, 883, 897, 906, 915, 918, 949, 951, 991, 1002, 1012, 1013, 1031, 1053, 1067, 1068, 1072, 1101, 1111, 1150, 1162, 1179, 1195, 1206, 1239, 1249, 1261, 1266, 1278, 1282, 1300, 1302, 1325, 1330, 1333, 1340, 1355, 1365, 1368, 1376, 1399, 1404, 1420, 1424, 1486, 1488, 1494, 1497, 1505, 1512, 1515, 1533, 1595, 1628, 1703, 1800, 2954, 2986, 3052, 3065, 3073, 3083, 3087, 3106, 3110, 3125, 3125, 3128, 3140, 3173, 3184, 3229, 3511, 3834
Zero-point energy: 854 kJ/mol
Entropy at 298.15 K (vibrations below 60 cm^-1 counted as 60): 606.0 J/(mol K)
Rotational constants (GHz): 0.517, 0.186, 0.160

**Cc1cnc(OC(=O)[C@@]23NCOC[C@H]2CC[C@@H]3/C=N\O)cn1, C14H18N4O4**

40
Cc1cnc(OC(=O)[C@@]23NCOC[C@H]2CC[C@@H]3/C=N\O)cn1 C14H18N4O4
C 5.884 -0.122 -2.146
C 4.481 0.107 -1.680
C 3.388 -0.038 -2.531
N 2.130 0.164 -2.129
C 1.989 0.507 -0.870
O 0.706 0.780 -0.434
C -0.043 -0.315 -0.078
O 0.421 -1.417 -0.018
C -1.474 0.138 0.235
N -2.005 0.970 -0.831
C -2.124 0.163 -2.050
O -3.028 -0.893 -1.878
C -2.590 -1.809 -0.873
C -2.431 -1.039 0.420
C -1.979 -1.707 1.714
C -1.400 -0.536 2.555
C -1.443 0.736 1.654
C -2.652 1.584 1.911
N -2.820 2.326 2.936
O -1.715 2.239 3.805
C 3.056 0.658 0.007
N 4.304 0.460 -0.400
H 6.489 0.763 -1.954
H 6.330 -0.950 -1.598
H 5.915 -0.348 -3.209
H 3.527 -0.322 -3.566
H -1.392 1.756 -1.016
H -1.149 -0.245 -2.364
H -2.517 0.794 -2.842
H -1.650 -2.280 -1.176
H -3.362 -2.572 -0.802
H -3.400 -0.565 0.601
H -2.812 -2.194 2.218
H -1.214 -2.455 1.522
H -1.960 -0.363 3.470
H -0.371 -0.743 2.842
H -0.562 1.356 1.823
H -3.460 1.620 1.194
H -1.959 2.853 4.500
H 2.892 0.943 1.037

Vibrational wavenumbers, cm⁻¹: 15, 24, 37, 52, 61, 83, 88, 104, 137, 145, 176, 202, 211, 227, 263, 305, 328, 349, 363, 379, 420, 431, 433, 443, 462, 481, 519, 536, 550, 579, 600, 654, 667, 702, 722, 761, 767, 799, 830, 834, 857, 873, 884, 902, 917, 928, 936, 949, 954, 970, 1001, 1013, 1029, 1052, 1067, 1071, 1087, 1113, 1126, 1141, 1162, 1182, 1191, 1195, 1217, 1232, 1257, 1259, 1267, 1276, 1283, 1306, 1310, 1323, 1330, 1332, 1343, 1356, 1367, 1387, 1394, 1410, 1421, 1431, 1477, 1487, 1496, 1498, 1513, 1514, 1518, 1531, 1587, 1631, 1701, 1811, 2924, 3029, 3042, 3053, 3070, 3077, 3083, 3118, 3122, 3127, 3128, 3139, 3142, 3185, 3191, 3197, 3519, 3845
Zero-point energy: 853 kJ/mol
Entropy at 298.15 K (vibrations below 60 cm^-1 counted as 60): 607.2 J/(mol K)
Rotational constants (GHz): 0.474, 0.175, 0.148

**Cc1cnc(OC(=O)c2ccccn2)nc1C(F)F, C12H9F2N3O2**

28
Cc1cnc(OC(=O)c2ccccn2)nc1C(F)F C12H9F2N3O2
C 1.365 -3.765 2.708
C 0.777 -2.602 1.966
C 0.491 -1.403 2.607
N -0.024 -0.336 1.992
C -0.254 -0.493 0.705
O -0.830 0.577 0.061
C 0.053 1.409 -0.537
O 1.242 1.241 -0.516
C -0.615 2.562 -1.213
C 0.201 3.510 -1.822
C -0.405 4.591 -2.446
C -1.791 4.671 -2.434
C -2.513 3.665 -1.799
N -1.947 2.623 -1.193
N -0.046 -1.568 -0.036
C 0.470 -2.615 0.605
C 0.686 -3.823 -0.269
F 1.986 -4.212 -0.227
F -0.053 -4.868 0.185
H 2.343 -4.026 2.311
H 1.474 -3.515 3.761
H 0.731 -4.645 2.625
H 0.687 -1.293 3.667
H 1.273 3.385 -1.794
H 0.190 5.353 -2.928
H -2.308 5.494 -2.905
H -3.594 3.698 -1.774
H 0.411 -3.615 -1.299

Vibrational wavenumbers, cm⁻¹: 13, 16, 30, 45, 46, 107, 119, 145, 160, 184, 198, 292, 314, 338, 344, 365, 407, 438, 461, 482, 519, 547, 588, 625, 676, 697, 713, 737, 756, 774, 804, 830, 837, 904, 926, 963, 968, 991, 1010, 1022, 1033, 1063, 1071, 1098, 1114, 1129, 1144, 1164, 1199, 1240, 1276, 1306, 1312, 1324, 1338, 1359, 1386, 1427, 1442, 1473, 1482, 1493, 1506, 1508, 1616, 1622, 1635, 1636, 1796, 3057, 3136, 3138, 3139, 3173, 3180, 3198, 3213, 3225
Zero-point energy: 527 kJ/mol
Entropy at 298.15 K (vibrations below 60 cm^-1 counted as 60): 545.5 J/(mol K)
Rotational constants (GHz): 1.061, 0.157, 0.152